# Acidities, computed (gas phase, 298.15 K, machine-learned potential, ±0.5 kcal/mol)

## C=CC1CC([N+](=O)[O-])OC1=O

ion formed	atom	deprotonation enthalpy (kcal/mol)
C=C[C-]1CC([N+](=O)[O-])OC1=O	C	337.5
C=CC1C[C-]([N+](=O)[O-])OC1=O	C	350.4

## C=CC1CC(c2ccccc2)OC1=O

ion formed	atom	deprotonation enthalpy (kcal/mol)
C=C[C-]1CC(c2ccccc2)OC1=O	C	347.6

## CC(=O)C1CC(Br)OC1=O

ion formed	atom	deprotonation enthalpy (kcal/mol)
CC(=O)[C-]1CC(Br)OC1=O	C	329.7
[CH2-]C(=O)C1CC(Br)OC1=O	C	350.6

## CC(=O)C1CC(C#N)C(=O)O1

ion formed	atom	deprotonation enthalpy (kcal/mol)
CC(=O)C1C[C-](C#N)C(=O)O1	C	329.3
CC(=O)[C-]1CC(C#N)C(=O)O1	C	346.0
[CH2-]C(=O)C1CC(C#N)C(=O)O1	C	346.5

## CC(=O)C1CC(C(=O)O)C(=O)O1

ion formed	atom	deprotonation enthalpy (kcal/mol)
CC(=O)C1C[C-](C(=O)O)C(=O)O1	C	325.2
CC(=O)C1CC(C(=O)[O-])C(=O)O1	O	326.7
[CH2-]C(=O)C1CC(C(=O)O)C(=O)O1	C	342.1
CC(=O)[C-]1CC(C(=O)O)C(=O)O1	C	346.9

## CC(=O)C1CC(C(=O)O)OC1=O

ion formed	atom	deprotonation enthalpy (kcal/mol)
CC(=O)C1CC(C(=O)[O-])OC1=O	O	326.9
CC(=O)[C-]1CC(C(=O)O)OC1=O	C	327.7
[CH2-]C(=O)C1CC(C(=O)O)OC1=O	C	352.9
CC(=O)C1C[C-](C(=O)O)OC1=O	C	356.2

## CC(=O)C1CC(C(C)(C)C)OC1=O

ion formed	atom	deprotonation enthalpy (kcal/mol)
CC(=O)[C-]1CC(C(C)(C)C)OC1=O	C	338.7
[CH2-]C(=O)C1CC(C(C)(C)C)OC1=O	C	356.9

## CC(=O)C1CC(C(C)=O)C(=O)O1

ion formed	atom	deprotonation enthalpy (kcal/mol)
CC(=O)[C-]1CC(C(C)=O)OC1=O	C	331.4
[CH2-]C(=O)C1CC(C(C)=O)C(=O)O1	C	347.9
[CH2-]C(=O)C1CC(C(C)=O)OC1=O	C	352.0
CC(=O)[C-]1CC(C(C)=O)C(=O)O1	C	353.4